**Calculated heats of reaction (isolated molecules, 298.15 K, ±3 kJ/mol)**

| reaction | type | ΔH (kJ/mol) | Gibbs energy of reaction (kJ/mol) | log10 K |
| --- | --- | --- | --- | --- |
| COC(O)CC(N)(OC)OC ⇌ COC(N)(CC=O)OC + CO | reverse of the addition of methanol to the carbonyl group | 54.1 | -2.4 | 0.4 |
| CC(CC(N)=O)c1ccccc1 ⇌ CC(CC#N)c1ccccc1 + O | reverse of the addition of water to the C≡N bond | 72.5 | 24.2 | -4.2 |
| CC#CC1CCCC1(Cl)CF ⇌ CC#CC1CCC=C1CF + Cl | reverse of the addition of hydrogen chloride to the C=C bond | 63.8 | 16.7 | -2.9 |
| NC(=O)c1cc(C(F)(F)F)nc([N+](=O)[O-])n1 ⇌ N#Cc1cc(C(F)(F)F)nc([N+](=O)[O-])n1 + O | reverse of the addition of water to the C≡N bond | 120.1 | 71.3 | -12.5 |
| CC(=O)OCN=CCCc1ccc([N+](=O)[O-])cc1 + O ⇌ CC(=O)OCN=CCCc1ccccc1 + O[N+](=O)[O-] | reverse of the nitration of the aromatic ring with nitric acid | 117.3 | 112.0 | -19.6 |
| CP(C)CPc1ccc(C(F)(F)F)cc1[N+](=O)[O-] + O ⇌ CP(C)CPc1ccc(C(F)(F)F)cc1 + O[N+](=O)[O-] | reverse of the nitration of the aromatic ring with nitric acid | 110.9 | 102.2 | -17.9 |